**Calculated acidities (gas phase, 298.15 K, ±1.9 kJ/mol)**

**NCOC(=O)C(N)N**

ion formed	atom	deprotonation enthalpy (kJ/mol)
NCOC(=O)[C-](N)N	C	1547
[NH-]C(N)C(=O)OCN	N	1581

**CC(=O)CC=CP**

ion formed	atom	deprotonation enthalpy (kJ/mol)
CC(=O)[CH-]C=CP	C	1440
[CH2-]C(=O)CC=CP	C	1515